**Tautomeric equilibria (computed, isolated molecules, 298.15 K, from a machine-learned potential, ±0.02 eV)**

tautomer A: tautomer B | ΔH (A to B) (eV) | ΔG (A to B) (eV) | B at equilibrium (%)
CC(O)=Nc1ccc(C(=O)O)o1: CC(=O)Nc1ccc(C(=O)O)o1 | -0.299 | -0.333 | >99
CC(=O)N=C1CC=C(C(=O)O)O1: CC(=O)Nc1ccc(C(=O)O)o1 | -0.634 | -0.649 | >99
CC(=O)N=C1C=CC(C(=O)O)O1: CC(=O)Nc1ccc(C(=O)O)o1 | -0.561 | -0.599 | >99
C=C(O)N=C1C=CC(C(=O)O)O1: CC(=O)Nc1ccc(C(=O)O)o1 | -1.331 | -1.376 | >99